## Conformers, computed (isolated molecules, atoms numbered as in the SMILES, hydrogens last, machine-learned potential, ±0.4 kJ/mol)

### OCc1ncc(OC(F)(F)F)c(F)n1

{"conformer": "1", "shape": "H15-O1-C2-C3 -11°; O1-C2-C3-N4 -174°; C5-C6-O7-C8 89°; C6-O7-C8-F9 57°; hydrogen bond O1-H···N14 2.06 Å", "delta_e_kj_per_mol": 0.0}
{"conformer": "2", "shape": "H15-O1-C2-C3 -1°; O1-C2-C3-N4 1°; C5-C6-O7-C8 1°; C6-O7-C8-F9 60°; hydrogen bond O1-H···N4 2.04 Å", "delta_e_kj_per_mol": 1.5}
{"conformer": "3", "shape": "H15-O1-C2-C3 -2°; O1-C2-C3-N4 2°; C5-C6-O7-C8 124°; C6-O7-C8-F9 101°; hydrogen bond O1-H···N4 2.04 Å", "delta_e_kj_per_mol": 5.7}
{"conformer": "4", "shape": "H15-O1-C2-C3 -171°; O1-C2-C3-N4 -106°; C5-C6-O7-C8 4°; C6-O7-C8-F9 178°", "delta_e_kj_per_mol": 19.9}
{"conformer": "5", "shape": "H15-O1-C2-C3 -180°; O1-C2-C3-N4 91°; C5-C6-O7-C8 179°; C6-O7-C8-F9 -61°", "delta_e_kj_per_mol": 29.5}

### OCc1ncc2c(n1)CC[C@@H]2Cc1cn[nH]n1

{"conformer": "1", "shape": "H18-O1-C2-C3 5°; O1-C2-C3-N4 177°; C10-C11-C12-C13 -55°; C11-C12-C13-C14 -82°; hydrogen bond O1-H···N8 2.01 Å", "delta_e_kj_per_mol": 0.0}
{"conformer": "2", "shape": "H18-O1-C2-C3 -2°; O1-C2-C3-N4 -180°; C10-C11-C12-C13 -176°; C11-C12-C13-C14 110°; hydrogen bond O1-H···N8 2.01 Å", "delta_e_kj_per_mol": 1.8}
{"conformer": "3", "shape": "H18-O1-C2-C3 0°; O1-C2-C3-N4 0°; C10-C11-C12-C13 173°; C11-C12-C13-C14 130°; hydrogen bond O1-H···N4 2.01 Å", "delta_e_kj_per_mol": 2.4}
{"conformer": "4", "shape": "H18-O1-C2-C3 0°; O1-C2-C3-N4 -180°; C10-C11-C12-C13 175°; C11-C12-C13-C14 130°; hydrogen bond O1-H···N8 2.01 Å", "delta_e_kj_per_mol": 3.4}
{"conformer": "5", "shape": "H18-O1-C2-C3 -2°; O1-C2-C3-N4 -178°; C10-C11-C12-C13 60°; C11-C12-C13-C14 -119°; hydrogen bond O1-H···N8 2.01 Å", "delta_e_kj_per_mol": 3.9}

### OCc1ncc2ncnc(B(O)O)c2c1/C=N/O

{"conformer": "1", "shape": "H19-O1-C2-C3 -64°; O1-C2-C3-N4 119°; N9-C10-B11-O12 47°; C10-B11-O12-H24 -1°; C10-B11-O13-H25 173°", "delta_e_kj_per_mol": 0.0}
{"conformer": "2", "shape": "H19-O1-C2-C3 -21°; O1-C2-C3-N4 18°; N9-C10-B11-O12 -19°; C10-B11-O12-H24 4°; C10-B11-O13-H25 -175°; hydrogen bond O1-H···N4 1.99 Å; hydrogen bond O12-H···N9 2.15 Å", "delta_e_kj_per_mol": 1.1}

### OCc1ncc2ncnc(B(O)O)c2c1/C=N\O

{"conformer": "1", "shape": "H19-O1-C2-C3 -66°; O1-C2-C3-N4 112°; N9-C10-B11-O12 29°; C10-B11-O12-H24 -4°; C10-B11-O13-H25 176°", "delta_e_kj_per_mol": 0.0}
{"conformer": "2", "shape": "H19-O1-C2-C3 51°; O1-C2-C3-N4 88°; N9-C10-B11-O12 149°; C10-B11-O12-H24 -174°; C10-B11-O13-H25 5°; hydrogen bond O1-H···O18 2.08 Å; hydrogen bond O13-H···N9 2.23 Å", "delta_e_kj_per_mol": 3.0}
{"conformer": "3", "shape": "H19-O1-C2-C3 58°; O1-C2-C3-N4 91°; N9-C10-B11-O12 -137°; C10-B11-O12-H24 -9°; C10-B11-O13-H25 -6°; hydrogen bond O1-H···O18 2.05 Å; hydrogen bond O12-H···O18 2.12 Å", "delta_e_kj_per_mol": 14.3}